## Conformers, computed (isolated molecules, atoms numbered as in the SMILES, hydrogens last, machine-learned potential, ±0.1 kcal/mol)

### COC(=O)/C=C(/C)c1ccc([N+](=O)[O-])cc1

conformer	shape	relative energy (kcal/mol)
1	C1-O2-C3-O4 0°; O2-C3-C5-C6 -175°; C5-C6-C8-C9 -117°; C10-C11-N12-O13 0°	0.00
2	C1-O2-C3-O4 0°; O2-C3-C5-C6 180°; C5-C6-C8-C9 -92°; C10-C11-N12-O13 0°	0.07
3	C1-O2-C3-O4 -2°; O2-C3-C5-C6 -23°; C5-C6-C8-C9 119°; C10-C11-N12-O13 -1°	0.89
4	C1-O2-C3-O4 1°; O2-C3-C5-C6 11°; C5-C6-C8-C9 80°; C10-C11-N12-O13 -180°	0.95

### COC(=O)/C=C(\C)c1ccc([N+](=O)[O-])cc1

conformer	shape	relative energy (kcal/mol)
1	C1-O2-C3-O4 0°; O2-C3-C5-C6 -172°; C5-C6-C8-C9 146°; C10-C11-N12-O13 -180°	0.00
2	C1-O2-C3-O4 0°; O2-C3-C5-C6 14°; C5-C6-C8-C9 -36°; C10-C11-N12-O13 -179°	1.98
3	C1-O2-C3-O4 -1°; O2-C3-C5-C6 -13°; C5-C6-C8-C9 -44°; C10-C11-N12-O13 178°	2.42

### COC(=O)/C=C(/C)c1ccncc1

conformer	shape	relative energy (kcal/mol)
1	C1-O2-C3-O4 0°; O2-C3-C5-C6 -177°; C5-C6-C8-C9 72°	0.00
2	C1-O2-C3-O4 2°; O2-C3-C5-C6 17°; C5-C6-C8-C9 71°	0.59

### COC(=O)/C=C(\C)c1ccncc1

conformer	shape	relative energy (kcal/mol)
1	C1-O2-C3-O4 0°; O2-C3-C5-C6 -178°; C5-C6-C8-C9 -34°	0.00
2	C1-O2-C3-O4 -1°; O2-C3-C5-C6 -14°; C5-C6-C8-C9 35°	1.96